Bond dissociation enthalpy by substituent, calculated (gas phase, 298.15 K, ±0.03 eV):

substituent        molecule                    product                              bond dissociation enthalpy (eV)
dimethylphosphino  C=C(C)CNC(=O)C(N)P(C)C      C=C(C)[CH]NC(=O)C(N)P(C)C + [H]      3.484
tert-butyl         C=C(C)CNC(=O)C(N)C(C)(C)C   C=C(C)[CH]NC(=O)C(N)C(C)(C)C + [H]   3.493
H                  C=C(C)CNC(=O)CN             C=C(C)[CH]NC(=O)CN + [H]             3.517
phenoxy            C=C(C)CNC(=O)C(N)Oc1ccccc1  C=C(C)[CH]NC(=O)C(N)Oc1ccccc1 + [H]  3.546
fluoro             C=C(C)CNC(=O)C(N)F          C=C(C)[CH]NC(=O)C(N)F + [H]          3.550
2-thienyl          C=C(C)CNC(=O)C(N)c1cccs1    C=C(C)[CH]NC(=O)C(N)c1cccs1 + [H]    3.567
isopropyl          C=C(C)CNC(=O)C(N)C(C)C      C=C(C)[CH]NC(=O)C(N)C(C)C + [H]      3.621